A molecule relaxed and distorted: computed positions (pm); atoms in the order of the SMILES, hydrogens last

## O=C(O)/C(COC(F)(F)F)=N/O

Relaxed:
{"atoms": ["O", "C", "O", "C", "C", "O", "C", "F", "F", "F", "N", "O", "H", "H", "H", "H"],
 "positions": [[197.3, -151.3, 118.7], [162.6, -153.9, 4.0], [200.8, -249.6, -80.9], [73.0, -48.1, -53.4], [21.3, 60.2, 35.6], [-113.4, 23.4, 69.2], [-175.7, 110.2, 150.3], [-297.4, 65.2, 172.9], [-113.1, 124.8, 267.4], [-184.9, 232.3, 96.4], [46.8, -59.9, -178.0], [-35.9, 39.1, -225.2], [160.7, -230.8, -167.0], [21.2, 155.3, -17.2], [82.1, 65.0, 125.6], [-45.1, 17.8, -318.5]]}

469 zJ higher:
{"atoms": ["O", "C", "O", "C", "C", "O", "C", "F", "F", "F", "N", "O", "H", "H", "H", "H"],
 "positions": [[195.3, -141.2, 114.2], [171.0, -159.6, 12.4], [193.9, -248.9, -80.9], [72.8, -56.3, -52.4], [30.5, 57.5, 39.0], [-112.7, 16.1, 70.1], [-173.3, 108.5, 151.1], [-312.1, 60.4, 169.9], [-120.4, 124.0, 269.2], [-190.6, 220.7, 90.5], [52.7, -56.5, -180.9], [-44.6, 44.4, -229.8], [172.7, -219.2, -166.7], [18.3, 145.9, -22.7], [75.8, 67.2, 121.1], [-49.2, 21.4, -320.4]]}